Electron affinities of radicals, computed (isolated molecules, 298.15 K, ±0.02 eV)

radical               anion                  electron affinity (eV)
CC(F)[CH]C(N)=O       CC(F)[CH-]C(N)=O       1.950
CC(=O)[CH]C(O)P(C)C   CC(=O)[CH-]C(O)P(C)C   2.326
CC(=O)CC([O])P(C)C    CC(=O)CC([O-])P(C)C    2.457
[CH2]C(=O)CC(O)P(C)C  [CH2-]C(=O)CC(O)P(C)C  2.503
CC(F)CC([NH])=O       CC(F)CC([NH-])=O       3.107